**Vibrations (computed, isolated molecules, harmonic)**

C/C=C/Cl, C3H5Cl:

Harmonic vibrations (cm^-1): 200, 236, 258, 427, 770, 819, 955, 973, 1067, 1123, 1273, 1320, 1420, 1489, 1499, 1688, 3039, 3104, 3127, 3178, 3211
Zero-point energy: 1.933 eV
Entropy at 298.15 K (vibrations below 60 cm^-1 counted as 60): 297.1 J/(mol K)
Rotational constants (GHz): 41.771, 2.463, 2.359

C/C=C\N(C)C, C5H11N:

Harmonic vibrations (cm^-1): 73, 174, 199, 224, 242, 288, 346, 407, 472, 659, 741, 859, 952, 954, 1052, 1061, 1075, 1114, 1128, 1182, 1241, 1274, 1344, 1397, 1440, 1444, 1476, 1493, 1499, 1501, 1507, 1510, 1522, 1709, 2954, 2965, 3026, 3083, 3084, 3090, 3114, 3121, 3133, 3149, 3183
Zero-point energy: 4.182 eV
Entropy at 298.15 K (vibrations below 60 cm^-1 counted as 60): 352.7 J/(mol K)
Rotational constants (GHz): 6.534, 2.343, 1.948

C/C=C/NC(C)=O, C5H9NO:

Harmonic vibrations (cm^-1): 32, 91, 110, 137, 203, 318, 333, 368, 496, 524, 618, 638, 805, 939, 967, 986, 1010, 1057, 1068, 1135, 1211, 1260, 1317, 1326, 1406, 1422, 1478, 1490, 1495, 1504, 1543, 1737, 1763, 3032, 3057, 3092, 3119, 3135, 3142, 3159, 3218, 3652
Zero-point energy: 3.682 eV
Entropy at 298.15 K (vibrations below 60 cm^-1 counted as 60): 379.2 J/(mol K)
Rotational constants (GHz): 8.609, 1.149, 1.027